# Bond dissociation enthalpies, calculated (isolated molecules, 298.15 K, ±0.019 eV)

## Cc1cscc1C(N)=O

{"bond": "C-H", "radicals_formed": "Cc1[c]scc1C(N)=O + [H]", "bond_dissociation_enthalpy_ev": 5.118}
{"bond": "C-H", "radicals_formed": "Cc1cs[c]c1C(N)=O + [H]", "bond_dissociation_enthalpy_ev": 5.054}
{"bond": "N-H", "radicals_formed": "Cc1cscc1C([NH])=O + [H]", "bond_dissociation_enthalpy_ev": 4.771}
{"bond": "C-C", "radicals_formed": "[CH3] + NC(=O)c1[c]csc1", "bond_dissociation_enthalpy_ev": 4.555}
{"bond": "C-C", "radicals_formed": "Cc1[c]csc1 + N[C]=O", "bond_dissociation_enthalpy_ev": 4.477}
{"bond": "C-N", "radicals_formed": "Cc1cscc1[C]=O + [NH2]", "bond_dissociation_enthalpy_ev": 4.209}
{"bond": "C-H", "radicals_formed": "[CH2]c1cscc1C(N)=O + [H]", "bond_dissociation_enthalpy_ev": 3.947}

## N#CCC(N)O

{"bond": "C-C", "radicals_formed": "[C]#N + [CH2]C(N)O", "bond_dissociation_enthalpy_ev": 5.305}
{"bond": "O-H", "radicals_formed": "N#CCC(N)[O] + [H]", "bond_dissociation_enthalpy_ev": 4.662}
{"bond": "N-H", "radicals_formed": "N#CCC([NH])O + [H]", "bond_dissociation_enthalpy_ev": 4.465}
{"bond": "C-H", "radicals_formed": "N#C[CH]C(N)O + [H]", "bond_dissociation_enthalpy_ev": 4.146}
{"bond": "C-H", "radicals_formed": "N#CC[C](N)O + [H]", "bond_dissociation_enthalpy_ev": 4.109}
{"bond": "C-O", "radicals_formed": "N#CC[CH]N + [OH]", "bond_dissociation_enthalpy_ev": 4.095}
{"bond": "C-N", "radicals_formed": "N#CC[CH]O + [NH2]", "bond_dissociation_enthalpy_ev": 3.921}
{"bond": "C-C", "radicals_formed": "[CH2]C#N + N[CH]O", "bond_dissociation_enthalpy_ev": 3.516}

## OC1CC(F)O1

{"bond": "C-F", "radicals_formed": "OC1C[CH]O1 + [F]", "bond_dissociation_enthalpy_ev": 5.172}
{"bond": "C-H", "radicals_formed": "OC1[CH]C(F)O1 + [H]", "bond_dissociation_enthalpy_ev": 4.572}
{"bond": "O-H", "radicals_formed": "[O]C1CC(F)O1 + [H]", "bond_dissociation_enthalpy_ev": 4.502}
{"bond": "C-O", "radicals_formed": "[OH] + FC1C[CH]O1", "bond_dissociation_enthalpy_ev": 4.442}
{"bond": "C-H", "radicals_formed": "OC1C[C](F)O1 + [H]", "bond_dissociation_enthalpy_ev": 4.346}
{"bond": "C-H", "radicals_formed": "O[C]1CC(F)O1 + [H]", "bond_dissociation_enthalpy_ev": 4.230}

## C=CC1CNC1=O

{"bond": "C-H", "radicals_formed": "[CH]=CC1CNC1=O + [H]", "bond_dissociation_enthalpy_ev": 4.842}
{"bond": "C-H", "radicals_formed": "C=[C]C1CNC1=O + [H]", "bond_dissociation_enthalpy_ev": 4.719}
{"bond": "N-H", "radicals_formed": "C=CC1C[N]C1=O + [H]", "bond_dissociation_enthalpy_ev": 4.702}
{"bond": "C-C", "radicals_formed": "[CH]=C + O=C1[CH]CN1", "bond_dissociation_enthalpy_ev": 4.388}
{"bond": "C-H", "radicals_formed": "C=CC1[CH]NC1=O + [H]", "bond_dissociation_enthalpy_ev": 4.251}
{"bond": "C-H", "radicals_formed": "C=C[C]1CNC1=O + [H]", "bond_dissociation_enthalpy_ev": 3.686}